Bonds broken and formed, computed (gas phase, 298.15 K, bond dissociation enthalpies in kJ/mol, from a machine-learned potential, ±3 kJ/mol)

CC(=O)Nc1cnc(COc2ccccc2)o1 + water (O) -> hydroperoxybenzene (OOc1ccccc1) + CC(=O)Nc1cnc(C)o1
Broken: O-C in CC(=O)Nc1cnc(COc2ccccc2)o1 212, O-H in water (O) 496
Formed: O-O in hydroperoxybenzene (OOc1ccccc1) 95, C-H in CC(=O)Nc1cnc(C)o1 370
ΔH = 708 - 465 = 243 kJ/mol